# Calculated conformers (gas phase, atoms numbered as in the SMILES, hydrogens last, ±0.4 kJ/mol)

## C[S@](=O)c1ccc(CN)cc1

conformer	shape	ΔE (kJ/mol)
1	C1-S2-C4-C5 -76°; C6-C7-C8-N9 42°; C7-C8-N9-H19 -174°	0.0
2	C1-S2-C4-C5 102°; C6-C7-C8-N9 138°; C7-C8-N9-H19 176°	0.0
3	C1-S2-C4-C5 105°; C6-C7-C8-N9 -38°; C7-C8-N9-H19 -67°	1.0
4	C1-S2-C4-C5 105°; C6-C7-C8-N9 -88°; C7-C8-N9-H19 59°	1.5

## C[S@](=O)c1ccc(CO)cc1

conformer	shape	ΔE (kJ/mol)
1	C1-S2-C4-C5 107°; C6-C7-C8-O9 -136°; C7-C8-O9-H19 60°	0.0
2	C1-S2-C4-C5 105°; C6-C7-C8-O9 -173°; C7-C8-O9-H19 -178°	2.4